# Calculated heats of reaction (isolated molecules, 298.15 K, ±0.7 kcal/mol)

{"reaction": "CCc1ccccc1SC + O[N+](=O)[O-] → CCc1ccc([N+](=O)[O-])cc1SC + O", "delta_h_kcal_per_mol": -32.5, "gibbs_energy_of_reaction_kcal_per_mol": -30.7, "log10_k": 22.5}
{"reaction": "CCc1ccccc1SC + OO → CCc1ccccc1S(C)=O + O", "delta_h_kcal_per_mol": -51.2, "gibbs_energy_of_reaction_kcal_per_mol": -49.4, "log10_k": 36.2}